Bond strengths (calculated, gas phase, 298.15 K, machine-learned potential, ±0.5 kcal/mol)

CC(=O)C(O)CC(=O)CCO:

bond: radicals formed, bond dissociation enthalpy (kcal/mol)
C-C: methyl radical ([CH3]) + O=[C]C(O)CC(=O)CCO, 88.1
C-C: acetyl radical (C[C]=O) + O=C(C[CH]O)CCO, 81.3
C-O: CC(=O)[CH]CC(=O)CCO + hydroxyl radical ([OH]), 89.9
C-C: CC(=O)[CH]O + [CH2]C(=O)CCO, 67.9
C-C: [CH2]C(O)C(C)=O + O=[C]CCO, 87.1
C-C: CC(=O)C(O)C[C]=O + [CH2]CO, 89.2
C-C: [CH2]C(=O)CC(O)C(C)=O + [CH2]O, 84.3
C-O: [CH2]CC(=O)CC(O)C(C)=O + hydroxyl radical ([OH]), 97.1
C-H: [CH2]C(=O)C(O)CC(=O)CCO + hydrogen atom ([H]), 95.9
C-H: CC(=O)[C](O)CC(=O)CCO + hydrogen atom ([H]), 81.3
O-H: CC(=O)C([O])CC(=O)CCO + hydrogen atom ([H]), 108.0
C-H: CC(=O)C(O)[CH]C(=O)CCO + hydrogen atom ([H]), 94.8
C-H: CC(=O)C(O)CC(=O)[CH]CO + hydrogen atom ([H]), 94.6
C-H: CC(=O)C(O)CC(=O)C[CH]O + hydrogen atom ([H]), 97.1
O-H: CC(=O)C(O)CC(=O)CC[O] + hydrogen atom ([H]), 108.5

CC(=O)CC(=O)CC(O)CF:

C-C: methyl radical ([CH3]) + O=[C]CC(=O)CC(O)CF, 85.3
C-C: acetyl radical (C[C]=O) + [CH2]C(=O)CC(O)CF, 76.2
C-C: [CH2]C(C)=O + O=[C]CC(O)CF, 78.4
C-C: CC(=O)C[C]=O + [CH2]C(O)CF, 86.0
C-C: [CH2]C(=O)CC(C)=O + O[CH]CF, 81.8
C-O: CC(=O)CC(=O)C[CH]CF + hydroxyl radical ([OH]), 96.2
C-C: CC(=O)CC(=O)C[CH]O + [CH2]F, 87.8
C-F: [CH2]C(O)CC(=O)CC(C)=O + fluorine atom ([F]), 113.0
C-H: [CH2]C(=O)CC(=O)CC(O)CF + hydrogen atom ([H]), 96.1
C-H: CC(=O)[CH]C(=O)CC(O)CF + hydrogen atom ([H]), 92.3
C-H: CC(=O)CC(=O)[CH]C(O)CF + hydrogen atom ([H]), 93.9
C-H: CC(=O)CC(=O)C[C](O)CF + hydrogen atom ([H]), 90.6
O-H: CC(=O)CC(=O)CC([O])CF + hydrogen atom ([H]), 108.9
C-H: CC(=O)CC(=O)CC(O)[CH]F + hydrogen atom ([H]), 101.0

CC(=O)CC(=O)CC(O)c1ccccc1:

C-C: methyl radical ([CH3]) + O=[C]CC(=O)CC(O)c1ccccc1, 86.2
C-C: acetyl radical (C[C]=O) + [CH2]C(=O)CC(O)c1ccccc1, 77.6
C-C: [CH2]C(C)=O + O=[C]CC(O)c1ccccc1, 79.3
C-C: CC(=O)C[C]=O + [CH2]C(O)c1ccccc1, 88.9
C-C: [CH2]C(=O)CC(C)=O + O[CH]c1ccccc1, 72.2
C-O: CC(=O)CC(=O)C[CH]c1ccccc1 + hydroxyl radical ([OH]), 85.2
C-C: CC(=O)CC(=O)C[CH]O + phenyl radical ([c]1ccccc1), 99.7
C-H: [CH2]C(=O)CC(=O)CC(O)c1ccccc1 + hydrogen atom ([H]), 97.3
C-H: CC(=O)[CH]C(=O)CC(O)c1ccccc1 + hydrogen atom ([H]), 93.1
C-H: CC(=O)CC(=O)[CH]C(O)c1ccccc1 + hydrogen atom ([H]), 94.8
C-H: CC(=O)CC(=O)C[C](O)c1ccccc1 + hydrogen atom ([H]), 81.9
O-H: CC(=O)CC(=O)CC([O])c1ccccc1 + hydrogen atom ([H]), 108.0
C-H: CC(=O)CC(=O)CC(O)c1[c]cccc1 + hydrogen atom ([H]), 113.4
C-H: CC(=O)CC(=O)CC(O)c1c[c]ccc1 + hydrogen atom ([H]), 113.5
C-H: CC(=O)CC(=O)CC(O)c1cc[c]cc1 + hydrogen atom ([H]), 113.5